Deprotonation enthalpies of O=C(CO)OCC1CC1 (computed, gas phase, 298.15 K, machine-learned potential, ±0.5 kcal/mol):

ion formed          atom  deprotonation enthalpy (kcal/mol)
O=C(C[O-])OCC1CC1   O     367.0
O=C([CH-]O)OCC1CC1  C     369.6